# Computed geometry and vibrations (gas phase, Å, at the energy minimum)

## CO[C@](N)(O)CS, C3H9NO2S

Harmonic vibrations (cm^-1): 60, 118, 168, 211, 244, 288, 304, 354, 404, 495, 519, 555, 639, 729, 809, 814, 831, 941, 1044, 1086, 1113, 1181, 1190, 1220, 1237, 1289, 1344, 1411, 1460, 1475, 1494, 1529, 1637, 2712, 3052, 3077, 3129, 3140, 3155, 3527, 3626, 3732
Zero-point energy: 82.0 kcal/mol
Entropy at 298.15 K (vibrations below 60 cm^-1 counted as 60): 381.3 J/(mol K)
Rotational constants (GHz): 3.401, 1.490, 1.307

16
CO[C@](N)(O)CS C3H9NO2S
H 1.67 -1.70 0.08
H 1.14 1.26 1.33
H -1.43 1.77 1.39
H -1.10 1.13 -2.46
C 0.21 -0.30 0.17
N 1.39 -0.87 -0.43
C -0.72 0.25 -1.95
S -1.02 0.95 2.35
C 0.49 0.41 1.50
O -0.31 0.70 -0.66
H 0.11 -0.19 -2.49
O -0.67 -1.37 0.35
H -1.36 -1.05 0.94
H -1.52 -0.49 -1.86
H 0.97 -0.29 2.18
H 2.14 -0.20 -0.43

## CO[C@](N)(O)C[SiH3], C3H11NO2Si

Harmonic vibrations (cm^-1): 86, 102, 152, 170, 193, 284, 296, 348, 382, 463, 510, 529, 550, 561, 677, 769, 812, 838, 894, 953, 962, 976, 990, 1060, 1084, 1141, 1186, 1209, 1230, 1276, 1310, 1400, 1454, 1473, 1503, 1530, 1645, 2232, 2242, 2279, 3037, 3054, 3107, 3109, 3153, 3509, 3600, 3802
Zero-point energy: 91.7 kcal/mol
Entropy at 298.15 K (vibrations below 60 cm^-1 counted as 60): 390.2 J/(mol K)
Rotational constants (GHz): 3.176, 1.487, 1.291

18
CO[C@](N)(O)C[SiH3] C3H11NO2Si
O -0.32 -0.28 0.99
H -1.86 -2.16 -0.72
C 0.11 0.64 0.02
H 1.86 1.06 -0.92
H -0.19 -0.90 2.89
H -0.34 0.89 -2.06
O -0.12 1.97 0.39
Si -0.89 -1.48 -1.60
H -0.20 0.86 2.71
H 1.76 -0.48 -0.38
C -0.75 0.35 -1.21
H 1.27 -0.06 2.31
H -1.75 0.74 -1.02
H 0.63 2.23 0.93
H 0.43 -2.14 -1.48
H -1.35 -1.63 -3.00
N 1.54 0.48 -0.15
C 0.18 -0.07 2.30

## COC[C@](N)(O)CC(N)=O, C5H12N2O3

Harmonic vibrations (cm^-1): 46, 72, 104, 115, 171, 220, 233, 305, 338, 360, 386, 400, 429, 448, 468, 525, 546, 602, 671, 750, 831, 904, 908, 951, 967, 1006, 1064, 1103, 1139, 1166, 1173, 1186, 1221, 1236, 1287, 1327, 1342, 1377, 1398, 1471, 1479, 1488, 1502, 1508, 1523, 1622, 1656, 1761, 3009, 3015, 3059, 3065, 3072, 3148, 3148, 3492, 3516, 3577, 3696, 3786
Zero-point energy: 117.8 kcal/mol
Entropy at 298.15 K (vibrations below 60 cm^-1 counted as 60): 434.8 J/(mol K)
Rotational constants (GHz): 1.937, 0.822, 0.736

22
COC[C@](N)(O)CC(N)=O C5H12N2O3
H -1.72 -1.86 0.94
H 0.49 -0.79 2.26
H 1.62 -1.35 -0.27
H 0.60 -2.49 0.29
C -1.37 -0.02 1.97
C 0.10 0.64 -0.57
H -0.77 1.20 -0.94
N 0.80 -1.50 0.31
O 1.10 0.56 -1.56
H -0.15 -1.17 -2.14
C -1.52 -0.82 0.69
N -0.26 -0.29 2.70
H 2.29 1.69 -2.74
H 0.69 2.40 -2.41
H -0.10 0.28 3.51
C 1.52 1.84 -1.99
O -2.23 0.77 2.33
H 0.49 1.13 0.33
O -0.79 -1.40 -1.46
C -0.33 -0.79 -0.26
H 1.94 2.40 -1.15
H -2.39 -0.43 0.17

## COC[C@](N)(O)CC1CC1, C7H15NO2

Harmonic vibrations (cm^-1): 57, 81, 99, 110, 139, 212, 232, 280, 321, 339, 359, 389, 411, 438, 460, 503, 671, 782, 814, 828, 846, 873, 901, 952, 960, 981, 1014, 1037, 1051, 1077, 1100, 1149, 1164, 1181, 1202, 1206, 1219, 1227, 1237, 1266, 1274, 1303, 1353, 1389, 1427, 1472, 1476, 1480, 1487, 1501, 1506, 1520, 1522, 1650, 3001, 3007, 3038, 3056, 3064, 3088, 3141, 3143, 3146, 3181, 3227, 3240, 3508, 3598, 3796
Zero-point energy: 139.8 kcal/mol
Entropy at 298.15 K (vibrations below 60 cm^-1 counted as 60): 437.5 J/(mol K)
Rotational constants (GHz): 3.581, 0.605, 0.599

25
COC[C@](N)(O)CC1CC1 C7H15NO2
H 1.25 0.81 -3.46
C -1.21 -1.01 0.65
C 2.40 1.10 -1.59
H 2.66 0.05 -1.53
H 1.77 0.36 0.88
H -1.03 0.69 -1.44
H 0.24 -0.53 -1.59
H 0.97 -0.62 1.92
C 1.55 1.55 -2.74
N 1.08 -0.38 0.95
H 1.74 2.53 -3.16
H -2.02 -3.10 2.03
H -3.31 -1.87 1.95
C -2.33 -2.11 2.39
H -0.95 1.04 1.91
H -2.42 -2.12 3.47
C -0.05 0.39 -1.07
O -1.37 -1.13 2.05
H -0.87 -1.95 0.22
H 0.77 2.41 -0.87
C 0.96 1.47 -1.37
O -0.65 1.29 1.02
H 3.16 1.78 -1.23
H -2.16 -0.72 0.19
C -0.18 0.08 0.42

## COC[C@](N)(O)CCc1ccccc1, C11H17NO2

Harmonic vibrations (cm^-1): 23, 39, 55, 70, 103, 130, 139, 210, 234, 252, 326, 338, 347, 367, 388, 411, 438, 457, 489, 525, 563, 629, 676, 712, 764, 778, 819, 850, 860, 888, 926, 952, 968, 987, 1003, 1007, 1019, 1040, 1050, 1071, 1090, 1132, 1161, 1172, 1184, 1198, 1212, 1218, 1234, 1238, 1262, 1282, 1317, 1336, 1346, 1364, 1370, 1407, 1470, 1480, 1486, 1488, 1501, 1507, 1510, 1522, 1533, 1632, 1654, 1662, 3002, 3008, 3042, 3051, 3058, 3065, 3088, 3109, 3142, 3167, 3167, 3184, 3192, 3206, 3508, 3593, 3796
Zero-point energy: 169.0 kcal/mol
Entropy at 298.15 K (vibrations below 60 cm^-1 counted as 60): 503.3 J/(mol K)
Rotational constants (GHz): 1.922, 0.250, 0.247

31
COC[C@](N)(O)CCc1ccccc1 C11H17NO2
H 0.73 -0.19 -2.86
H 1.45 1.01 4.82
H 0.70 -0.83 -0.43
H -1.41 -1.30 0.78
H 2.26 -1.27 5.33
C 1.27 -2.16 3.64
C -0.85 -0.40 1.01
O -1.52 1.53 -1.09
C 0.36 0.41 3.07
H 0.75 0.73 -5.12
O -0.64 1.14 -3.64
C -0.01 -0.65 2.24
H 1.61 -3.16 3.86
C 0.16 0.69 -2.57
C 1.17 0.18 4.18
N -1.61 -0.75 -1.83
H -2.36 -0.87 -1.18
C 0.46 -1.93 2.53
C -0.78 0.36 -1.42
H 0.01 1.40 2.86
H 0.64 0.86 0.09
C 0.13 1.56 -4.75
C 0.02 -0.00 -0.18
H 0.79 2.39 -4.47
H -1.56 0.40 1.21
H -2.02 -0.55 -2.74
H 0.85 1.48 -2.26
H 0.17 -2.76 1.89
C 1.63 -1.10 4.47
H -0.55 1.88 -5.52
H -1.85 1.88 -1.92

## COC[C@](N)(O)CN(C)C, C6H16N2O2

Harmonic vibrations (cm^-1): 46, 70, 93, 121, 183, 204, 237, 255, 268, 301, 321, 363, 374, 390, 421, 436, 462, 479, 526, 657, 820, 882, 891, 939, 969, 1001, 1068, 1070, 1084, 1115, 1127, 1168, 1172, 1190, 1205, 1232, 1236, 1263, 1310, 1312, 1367, 1375, 1423, 1442, 1453, 1470, 1482, 1489, 1497, 1500, 1504, 1508, 1513, 1522, 1525, 1646, 2940, 2945, 2975, 2995, 3004, 3052, 3062, 3076, 3083, 3087, 3124, 3144, 3164, 3496, 3590, 3772
Zero-point energy: 146.5 kcal/mol
Entropy at 298.15 K (vibrations below 60 cm^-1 counted as 60): 449.9 J/(mol K)
Rotational constants (GHz): 2.233, 0.708, 0.676

26
COC[C@](N)(O)CN(C)C C6H16N2O2
H -1.86 -0.44 0.87
H -1.94 -0.87 -1.82
H 0.18 1.13 0.61
C -3.04 1.45 -1.64
C 0.68 0.28 0.10
O -2.07 0.90 -0.77
O -1.21 -1.15 0.74
H 1.15 0.67 -0.80
H -0.70 0.34 -2.21
H -2.57 1.91 -2.51
H 1.05 -2.10 -0.35
H -0.37 -2.62 -1.01
C -1.29 -0.09 -1.40
N 1.71 -0.32 0.93
H 3.71 -0.04 1.43
H 1.14 0.59 2.77
N 0.27 -1.84 -0.94
H 3.29 0.45 -0.21
C 1.31 -0.41 2.33
C -0.39 -0.72 -0.35
H 2.10 -0.90 2.90
H -3.73 0.67 -1.99
H 2.83 1.47 1.18
H 0.40 -0.99 2.42
C 2.95 0.44 0.83
H -3.59 2.20 -1.09